Calculated geometry (gas phase, Å, at the energy minimum)

41
C17H22FP
H -1.1077 -0.9873 0.7054
C -0.7006 1.1673 -4.7696
C -0.6299 1.0646 0.2092
H -2.4757 0.1021 0.6732
C -2.9409 0.6135 -4.1599
H 2.5067 1.0553 1.7233
C -1.2886 0.9690 -2.3800
H 1.2213 0.0512 -0.1905
H 2.8616 -2.9881 4.7173
H -4.3436 0.3163 -5.7333
C 1.1570 -0.4603 2.4665
H 1.0276 1.7016 2.3788
H -0.4691 -1.5737 3.3126
C 0.8939 0.9462 0.3457
P 2.5143 -0.8335 3.6721
C -1.4363 0.0155 0.9912
F -3.8617 0.3683 -3.2190
C -0.1947 -0.5240 3.1909
C -2.3684 0.8098 -6.4684
H 1.1772 -2.4975 4.8594
H 1.1844 -1.2441 1.6999
H 1.3382 1.7979 -0.1728
H -2.2777 -0.1247 2.9677
H 4.2310 -0.4147 1.9819
C -1.0593 1.1156 -6.1086
H -2.6513 0.7694 -7.5102
H -0.0825 -0.1173 4.2014
H 3.5140 -2.0248 1.7628
C -0.9926 1.0270 -1.2090
H 1.7786 -3.1569 3.3224
H -1.2815 1.2805 2.7143
C 2.0289 -2.5319 4.1825
C -1.3480 0.2100 2.5053
C -1.6397 0.9163 -3.7615
H 0.3129 1.4039 -4.4794
C -3.3199 0.5557 -5.4878
C 1.4292 0.8829 1.7756
C 3.8549 -1.2953 2.5001
H -0.3196 1.3134 -6.8703
H -0.9258 2.0455 0.5979
H 4.6833 -1.7250 3.0628
SMILES: CP(C)[C@H]1CCC[C@H](C#Cc2ccccc2F)CC1